Conformers (computed, isolated molecules, atoms numbered as in the SMILES, hydrogens last, ±0.4 kJ/mol)

C#C[C@H]1CC[C@H](C(=O)O)CC1

conformer: shape | ΔE (kJ/mol)
- 1: C5-C6-C7-O8 -15°; C6-C7-O9-H19 178°; C2 on C3 equatorial; C7 on C6 equatorial | 0.0
- 2: C5-C6-C7-O8 119°; C6-C7-O9-H19 -180°; C2 on C3 equatorial; C7 on C6 equatorial | 2.8
- 3: C5-C6-C7-O8 -21°; C6-C7-O9-H19 -3°; C2 on C3 equatorial; C7 on C6 equatorial | 21.3
- 4: C5-C6-C7-O8 -13°; C6-C7-O9-H19 178° | 23.5
- 5: C5-C6-C7-O8 117°; C6-C7-O9-H19 0°; C2 on C3 equatorial; C7 on C6 equatorial | 25.5

C#C[C@H]1CC[C@H](C(C)C)CC1

- 1: C5-C6-C7-C8 57°; C2 on C3 equatorial; C7 on C6 equatorial | 0.0
- 2: C5-C6-C7-C8 48° | 24.9
- 3: C5-C6-C7-C8 178° | 25.0
- 4: C5-C6-C7-C8 -68° | 25.7
- 5: C5-C6-C7-C8 163° | 25.7